**Geometry and vibrations, computed (gas phase, Å, at the energy minimum)**

CO/C(CC(N)=O)=N/CC(N)=O, C6H11N3O3

23
C6H11N3O3
N -0.43 -0.37 -1.06
C 0.69 -1.28 -1.06
C -2.59 1.10 -1.09
N 0.27 1.14 2.23
H 1.11 2.39 -0.70
H 1.09 -3.99 0.87
O 0.83 3.25 1.60
H -2.88 0.25 -0.48
C -0.30 0.81 -0.62
H -3.31 1.90 -1.01
C 0.66 2.07 1.34
H 0.60 -1.93 -1.92
H 0.16 1.43 3.18
H 1.09 -3.83 -0.85
C 0.90 1.53 -0.07
H -2.50 0.77 -2.12
O 0.53 -1.62 1.32
H 1.77 0.88 -0.05
N 1.04 -3.41 0.05
H 0.26 0.16 1.99
O -1.36 1.65 -0.63
C 0.72 -2.11 0.22
H 1.67 -0.79 -1.13

Harmonic vibrations (cm^-1): 32, 39, 67, 86, 103, 139, 192, 221, 246, 260, 277, 348, 403, 415, 440, 486, 522, 538, 578, 612, 633, 689, 721, 765, 849, 876, 907, 940, 1013, 1072, 1111, 1126, 1145, 1185, 1209, 1230, 1258, 1307, 1318, 1338, 1393, 1430, 1462, 1481, 1492, 1500, 1508, 1633, 1657, 1724, 1760, 1776, 3010, 3058, 3080, 3090, 3136, 3148, 3173, 3501, 3610, 3698, 3751
Zero-point energy: 489 kJ/mol
Entropy at 298.15 K (vibrations below 60 cm^-1 counted as 60): 476.3 J/(mol K)
Rotational constants (GHz): 1.234, 0.660, 0.500

CO/C(CC(N)=O)=N\CC(N)=O, C6H11N3O3

23
C6H11N3O3
H 1.31 -0.54 -2.94
C -0.60 -0.08 -2.51
H -0.19 0.60 2.42
C 1.72 0.59 1.47
C 0.36 1.24 1.72
O 2.08 0.17 0.39
H -1.58 1.59 -1.65
H -1.33 -2.72 0.64
H 0.52 2.20 2.20
O -0.91 -0.75 0.60
C -0.90 0.44 -0.05
N 0.71 -0.17 -2.22
N 2.50 0.50 2.57
H -2.46 0.07 -1.50
C -1.49 -1.89 -0.04
N -0.34 1.45 0.47
C -1.48 0.54 -1.42
H 3.41 0.08 2.48
H -2.56 -1.75 -0.20
H 1.12 0.11 -1.34
O -1.09 -0.44 -3.57
H 2.20 0.85 3.46
H -1.00 -2.10 -0.99

Harmonic vibrations (cm^-1): 30, 54, 70, 85, 105, 124, 141, 180, 212, 254, 323, 350, 368, 422, 485, 492, 501, 543, 566, 602, 630, 707, 714, 741, 837, 856, 885, 952, 1022, 1092, 1106, 1125, 1139, 1176, 1178, 1221, 1275, 1286, 1298, 1345, 1390, 1412, 1466, 1484, 1490, 1513, 1518, 1631, 1664, 1725, 1754, 1766, 3028, 3052, 3089, 3096, 3134, 3152, 3166, 3473, 3614, 3686, 3753
Zero-point energy: 488 kJ/mol
Entropy at 298.15 K (vibrations below 60 cm^-1 counted as 60): 480.2 J/(mol K)
Rotational constants (GHz): 1.639, 0.590, 0.536

CO/C(CC(N)=O)=N/CCCl, C6H11ClN2O2

22
C6H11ClN2O2
H 0.20 1.18 -1.68
C -0.39 -2.42 1.22
H -1.91 -0.74 -2.78
O 2.05 2.40 0.43
C -0.19 -0.21 0.41
C 0.00 1.22 0.85
H 0.53 -0.28 -2.61
H -1.30 -2.60 0.66
H -1.43 0.80 -3.54
H -0.39 1.91 0.12
Cl -2.71 1.12 -1.60
H -0.43 -2.90 2.18
N 2.08 0.80 2.03
O -0.25 -1.02 1.50
H 0.46 -2.77 0.63
H -0.53 1.35 1.79
C -0.17 0.17 -1.91
N -0.25 -0.70 -0.75
H 1.61 0.00 2.42
C 1.47 1.54 1.07
C -1.51 0.25 -2.60
H 3.07 0.90 2.15

Harmonic vibrations (cm^-1): 34, 38, 47, 68, 108, 164, 196, 213, 261, 284, 326, 340, 413, 478, 501, 522, 559, 624, 656, 689, 730, 841, 900, 903, 954, 985, 1045, 1073, 1108, 1131, 1183, 1186, 1214, 1230, 1262, 1295, 1327, 1334, 1376, 1395, 1474, 1478, 1480, 1490, 1510, 1524, 1629, 1741, 1775, 3036, 3059, 3077, 3090, 3098, 3140, 3163, 3170, 3183, 3593, 3732
Zero-point energy: 469 kJ/mol
Entropy at 298.15 K (vibrations below 60 cm^-1 counted as 60): 468.6 J/(mol K)
Rotational constants (GHz): 1.187, 0.614, 0.480

CO/C(CC(N)=O)=N\CCCl, C6H11ClN2O2

22
C6H11ClN2O2
N 1.09 0.01 0.52
H 2.49 -1.32 2.28
N -1.85 0.45 1.45
C 1.98 -1.96 1.57
H 2.53 -2.89 1.43
H -2.73 0.13 1.80
H 1.19 -1.89 -0.42
H -1.00 -0.01 1.72
O -2.86 1.85 -0.02
H 0.06 2.26 0.73
H 2.73 -1.06 -0.20
C -0.70 0.46 -2.54
Cl 0.42 -2.41 2.32
H -0.34 1.40 -2.94
C -0.46 1.73 -0.07
O 0.23 -0.08 -1.59
C -1.85 1.35 0.44
H -0.75 -0.27 -3.34
C 1.75 -1.25 0.26
C 0.35 0.51 -0.38
H -1.69 0.60 -2.10
H -0.60 2.39 -0.91

Harmonic vibrations (cm^-1): 25, 34, 62, 75, 104, 139, 179, 212, 264, 277, 332, 395, 404, 438, 485, 524, 575, 633, 678, 690, 744, 828, 890, 898, 957, 982, 1063, 1080, 1112, 1133, 1168, 1181, 1215, 1220, 1256, 1281, 1328, 1345, 1380, 1399, 1479, 1480, 1483, 1494, 1515, 1520, 1628, 1731, 1766, 3022, 3050, 3076, 3100, 3101, 3133, 3166, 3166, 3170, 3559, 3713
Zero-point energy: 469 kJ/mol
Entropy at 298.15 K (vibrations below 60 cm^-1 counted as 60): 469.1 J/(mol K)
Rotational constants (GHz): 1.337, 0.592, 0.463

CO/C(CC(N)=O)=N/CN, C5H11N3O2

21
C5H11N3O2
C 2.29 1.66 0.57
H 3.09 0.92 0.49
H -2.97 1.20 -0.34
H -0.92 -1.78 -2.57
N 1.10 -0.45 -0.41
N -0.50 -1.02 -2.05
N -2.15 0.66 -0.14
O -2.44 1.03 2.08
H 2.01 1.99 -0.43
H -1.67 0.15 -0.87
C 0.45 -1.56 -1.07
H -0.90 -1.41 1.20
H 2.59 2.50 1.18
O 1.16 1.10 1.24
C 0.60 0.03 0.65
H 0.00 -0.45 -2.71
H -0.40 -0.31 2.49
H 1.23 -2.16 -1.54
C -1.83 0.51 1.17
C -0.62 -0.39 1.43
H -0.11 -2.21 -0.39

Harmonic vibrations (cm^-1): 35, 58, 92, 140, 166, 196, 233, 253, 288, 322, 433, 454, 463, 535, 549, 590, 639, 725, 778, 852, 905, 919, 937, 1015, 1066, 1086, 1132, 1156, 1185, 1198, 1222, 1234, 1296, 1325, 1345, 1386, 1431, 1470, 1482, 1492, 1507, 1555, 1638, 1674, 1718, 1768, 3021, 3056, 3059, 3094, 3138, 3159, 3173, 3410, 3486, 3575, 3682
Zero-point energy: 465 kJ/mol
Entropy at 298.15 K (vibrations below 60 cm^-1 counted as 60): 431.9 J/(mol K)
Rotational constants (GHz): 1.443, 1.157, 0.756

CO/C(CC(N)=O)=N/COC(F)(F)F, C6H9F3N2O3

23
C6H9F3N2O3
C 0.61 0.89 1.35
O 1.19 -1.90 -0.79
H 1.40 0.17 -2.23
F -0.68 3.34 1.21
H -1.76 0.08 -0.47
O -0.70 -0.40 -3.40
C 0.91 -0.67 -0.34
H 2.32 -2.62 0.78
H 1.63 -3.81 -0.36
F -1.17 2.27 3.01
H 0.51 1.27 -1.16
C 1.45 -2.89 0.20
C -1.29 2.25 1.68
H 0.60 -3.00 0.86
O -0.81 1.12 1.14
C -0.68 -0.16 -2.21
H -2.66 -0.44 -1.86
N 0.91 -0.44 0.91
H 0.81 0.96 2.42
F -2.58 2.33 1.37
C 0.60 0.24 -1.49
N -1.78 -0.25 -1.42
H 1.16 1.66 0.81

Harmonic vibrations (cm^-1): 12, 37, 52, 73, 88, 115, 125, 184, 193, 222, 246, 307, 354, 366, 419, 438, 456, 501, 531, 565, 619, 625, 641, 665, 702, 751, 856, 900, 910, 940, 1030, 1062, 1118, 1129, 1155, 1184, 1201, 1205, 1237, 1259, 1279, 1300, 1314, 1351, 1392, 1447, 1471, 1486, 1493, 1506, 1554, 1641, 1704, 1781, 3045, 3065, 3092, 3136, 3148, 3156, 3181, 3586, 3725
Zero-point energy: 445 kJ/mol
Entropy at 298.15 K (vibrations below 60 cm^-1 counted as 60): 506.0 J/(mol K)
Rotational constants (GHz): 1.002, 0.415, 0.333